Computed enthalpies of homolysis (gas phase, 298.15 K, some bonds left out, machine-learned potential, ±0.5 kcal/mol)

CC#CC(O)C(C)=O:

bond	radicals formed	enthalpy of homolysis (kcal/mol)
C-C	CC#C[CH]O + C[C]=O (acetyl radical)	69.0
C-H	CC#C[C](O)C(C)=O + [H] (hydrogen atom)	71.9
C-O	CC#C[CH]C(C)=O + [OH] (hydroxyl radical)	77.4
C-C	CC#CC(O)[C]=O + [CH3] (methyl radical)	88.2
C-H	[CH2]C#CC(O)C(C)=O + [H] (hydrogen atom)	91.1
C-H	[CH2]C(=O)C(O)C#CC + [H] (hydrogen atom)	96.4
C-C	[C]#CC + CC(=O)[CH]O	103.0
O-H	CC#CC([O])C(C)=O + [H] (hydrogen atom)	108.2
C-C	[CH3] (methyl radical) + [C]#CC(O)C(C)=O	126.0

CC(=O)C(N)O:

bond	radicals formed	enthalpy of homolysis (kcal/mol)
C-N	CC(=O)[CH]O + [NH2] (amino radical)	73.1
C-H	CC(=O)[C](N)O + [H] (hydrogen atom)	75.0
C-C	C[C]=O (acetyl radical) + N[CH]O	81.1
C-C	[CH3] (methyl radical) + NC(O)[C]=O	88.9
C-H	[CH2]C(=O)C(N)O + [H] (hydrogen atom)	95.8
N-H	CC(=O)C([NH])O + [H] (hydrogen atom)	101.5
O-H	CC(=O)C(N)[O] + [H] (hydrogen atom)	105.8

CC(=O)C(O)B(O)O:

bond	radicals formed	enthalpy of homolysis (kcal/mol)
C-C	C[C]=O (acetyl radical) + O[CH]B(O)O	75.0
C-H	CC(=O)[C](O)B(O)O + [H] (hydrogen atom)	77.1
C-O	CC(=O)[CH]B(O)O + [OH] (hydroxyl radical)	85.5
C-B	CC(=O)[CH]O + O[B]O	87.1
C-C	[CH3] (methyl radical) + O=[C]C(O)B(O)O	88.8
C-H	[CH2]C(=O)C(O)B(O)O + [H] (hydrogen atom)	96.3
O-H	CC(=O)C([O])B(O)O + [H] (hydrogen atom)	103.8
O-H	CC(=O)C(O)B([O])O + [H] (hydrogen atom)	114.9
B-O	CC(=O)C(O)[B]O + [OH] (hydroxyl radical)	151.3

CC(=O)C(O)C#N:

bond	radicals formed	enthalpy of homolysis (kcal/mol)
C-C	C[C]=O (acetyl radical) + N#C[CH]O	70.9
C-H	CC(=O)[C](O)C#N + [H] (hydrogen atom)	76.1
C-O	CC(=O)[CH]C#N + [OH] (hydroxyl radical)	82.0
C-C	[CH3] (methyl radical) + N#CC(O)[C]=O	90.6
C-C	CC(=O)[CH]O + [C]#N	96.1
C-H	[CH2]C(=O)C(O)C#N + [H] (hydrogen atom)	96.4
O-H	CC(=O)C([O])C#N + [H] (hydrogen atom)	109.4

CC(=O)C(O)C(=O)O:

bond	radicals formed	enthalpy of homolysis (kcal/mol)
C-C	C[C]=O (acetyl radical) + O=C(O)[CH]O	69.2
C-C	CC(=O)[CH]O + O=[C]O	73.3
C-H	CC(=O)[C](O)C(=O)O + [H] (hydrogen atom)	76.5
C-O	CC(=O)[CH]C(=O)O + [OH] (hydroxyl radical)	88.6
C-C	[CH3] (methyl radical) + O=[C]C(O)C(=O)O	90.1
C-H	[CH2]C(=O)C(O)C(=O)O + [H] (hydrogen atom)	96.0
C-O	CC(=O)C(O)[C]=O + [OH] (hydroxyl radical)	110.8
O-H	CC(=O)C([O])C(=O)O + [H] (hydrogen atom)	111.6
O-H	CC(=O)C(O)C([O])=O + [H] (hydrogen atom)	113.1

CC(=O)C(O)C(C)(C)C:

bond	radicals formed	enthalpy of homolysis (kcal/mol)
C-C	CC(=O)[CH]O + C[C](C)C (tert-butyl radical)	67.1
C-C	C[C]=O (acetyl radical) + CC(C)(C)[CH]O	80.1
C-H	CC(=O)[C](O)C(C)(C)C + [H] (hydrogen atom)	80.9
C-C	[CH3] (methyl radical) + CC(C)(C)C(O)[C]=O	84.6
C-C	C[C](C)C(O)C(C)=O + [CH3] (methyl radical)	85.0
C-O	CC(=O)[CH]C(C)(C)C + [OH] (hydroxyl radical)	88.7
C-H	[CH2]C(=O)C(O)C(C)(C)C + [H] (hydrogen atom)	95.3
C-H	[CH2]C(C)(C)C(O)C(C)=O + [H] (hydrogen atom)	100.5
O-H	CC(=O)C([O])C(C)(C)C + [H] (hydrogen atom)	105.8

CC(=O)C(O)C(C)C:

bond	radicals formed	enthalpy of homolysis (kcal/mol)
C-C	CC(=O)[CH]O + C[CH]C (isopropyl radical)	70.7
C-H	CC(=O)[C](O)C(C)C + [H] (hydrogen atom)	79.9
C-C	C[C]=O (acetyl radical) + CC(C)[CH]O	82.4
C-C	[CH3] (methyl radical) + CC(C)C(O)[C]=O	87.3
C-C	C[CH]C(O)C(C)=O + [CH3] (methyl radical)	89.1
C-O	CC(=O)[CH]C(C)C + [OH] (hydroxyl radical)	89.9
C-H	[CH2]C(=O)C(O)C(C)C + [H] (hydrogen atom)	96.5
C-H	C[C](C)C(O)C(C)=O + [H] (hydrogen atom)	97.1
C-H	[CH2]C(C)C(O)C(C)=O + [H] (hydrogen atom)	102.6
O-H	CC(=O)C([O])C(C)C + [H] (hydrogen atom)	107.2

CC(=O)C(O)C1CC1:

bond	radicals formed	enthalpy of homolysis (kcal/mol)
C-H	CC(=O)[C](O)C1CC1 + [H] (hydrogen atom)	76.9
C-C	C[C]=O (acetyl radical) + O[CH]C1CC1	80.8
C-C	CC(=O)[CH]O + [CH]1CC1	81.3
C-O	CC(=O)[CH]C1CC1 + [OH] (hydroxyl radical)	86.4
C-C	[CH3] (methyl radical) + O=[C]C(O)C1CC1	87.9
C-H	[CH2]C(=O)C(O)C1CC1 + [H] (hydrogen atom)	96.5
O-H	CC(=O)C([O])C1CC1 + [H] (hydrogen atom)	106.9
C-H	CC(=O)C(O)[C]1CC1 + [H] (hydrogen atom)	107.5
C-H	CC(=O)C(O)C1[CH]C1 + [H] (hydrogen atom)	108.9